Calculated forces (kJ/mol/nm, ±9) and positions (nm), distorted molecules. Atoms in the order of the SMILES, hydrogens last

## C[S@@](=O)[C@@H]1CC[C@@H](Oc2ccccc2)C1

Energy above the relaxed shape: 202.7 kJ/mol

atom Fx Fy Fz x y z
C1 899 1491 -1821 0.0933 -0.3840 0.2499
S2 560 1462 2839 0.1381 -0.3660 0.0652
O3 -1345 -885 -1213 0.0368 -0.4437 -0.0025
C4 3388 -1168 342 0.0882 -0.1837 0.0592
C5 -1347 -1759 -634 -0.0570 -0.1613 0.0741
C6 -1641 849 -302 -0.0961 -0.0896 -0.0535
C7 3474 -415 225 0.0255 -0.0257 -0.1087
O8 -1209 -566 -1095 0.0700 0.0898 -0.0313
C9 2774 347 2965 0.0000 0.2052 -0.0566
C10 -8145 491 -7790 0.0497 0.3115 0.0301
C11 69 142 642 -0.0130 0.4318 0.0087
C12 445 457 1378 -0.1180 0.4540 -0.0836
C13 -1061 911 -1603 -0.1601 0.3470 -0.1553
C14 -1390 -2254 -2456 -0.0998 0.2237 -0.1446
C15 -5686 -1660 -2375 0.1421 -0.1332 -0.0755
H16 196 -1411 392 0.1079 -0.4836 0.2775
H17 -1175 -32 -45 -0.0069 -0.3515 0.2583
H18 591 82 263 0.1518 -0.3142 0.3069
H19 -354 -374 -215 0.1485 -0.1354 0.1388
H20 850 1611 -382 -0.1149 -0.2609 0.0890
H21 -398 771 1288 -0.0733 -0.1000 0.1572
H22 285 -724 236 -0.1745 -0.0112 -0.0435
H23 -166 -216 -426 -0.1319 -0.1622 -0.1245
H24 -205 -51 279 0.0253 0.0004 -0.2152
H25 6296 -1452 5405 0.1196 0.2923 0.0874
H26 141 1183 319 0.0180 0.5070 0.0760
H27 413 -351 -126 -0.1709 0.5497 -0.0861
H28 202 -369 466 -0.2364 0.3648 -0.2324
H29 672 1409 1466 -0.1353 0.1406 -0.2170
H30 2403 999 234 0.2369 -0.0980 -0.0872
H31 460 1479 1744 0.1245 -0.2171 -0.1597

## CC(=O)OCC(=O)O/N=C/[C@@H]1CO1

Energy above the relaxed shape: 74.9 kJ/mol

atom Fx Fy Fz x y z
C1 4142 1090 70 0.4216 0.1006 0.1896
C2 -4732 -1269 -1052 0.2858 0.0752 0.1628
O3 892 282 198 0.1992 0.0354 0.2379
O4 2130 731 383 0.2498 0.0961 0.0302
C5 -971 201 2266 0.1216 0.0617 -0.0093
C6 -3315 3090 -1508 0.1134 -0.0883 -0.0171
O7 3969 -3233 945 0.2001 -0.1612 -0.0047
O8 -845 -199 -36 -0.0072 -0.1375 -0.0555
N9 -1286 -1485 -353 -0.1057 -0.0376 -0.0761
C10 315 1474 123 -0.2169 -0.0982 -0.1069
C11 997 -340 -246 -0.3340 -0.0083 -0.1349
C12 585 -4232 283 -0.4681 -0.0536 -0.1129
O13 223 687 445 -0.4158 -0.0553 -0.2458
H14 -544 -9 -1017 0.4496 0.0939 0.2977
H15 -807 714 647 0.4872 0.0293 0.1306
H16 -253 -1091 456 0.4487 0.2035 0.1506
H17 491 -163 -749 0.0477 0.0947 0.0684
H18 -99 78 -583 0.1005 0.1118 -0.1011
H19 271 477 140 -0.2299 -0.2069 -0.1178
H20 152 -34 -248 -0.3152 0.0982 -0.1292
H21 167 1616 -443 -0.4813 -0.1602 -0.0722
H22 -1480 1617 282 -0.5481 0.0073 -0.0925

## C#CCc1ccncc1

Energy above the relaxed shape: 636.5 kJ/mol

atom Fx Fy Fz x y z
C1 -7853 -18705 -519 -0.2391 -0.2120 0.0536
C2 5945 14359 -514 -0.1908 -0.1143 0.0586
C3 5673 379 4601 -0.1621 0.0270 0.0529
C4 -4615 -2563 5255 -0.0026 0.0630 0.0057
C5 2167 -158 -6994 0.0056 0.0724 -0.1195
C6 3941 5318 -4987 0.1411 0.0530 -0.1648
N7 -4616 -3483 3300 0.2650 0.0788 -0.1049
C8 -10748 4289 -10765 0.2378 0.0405 0.0441
C9 -1299 670 4087 0.1099 0.0286 0.0829
H10 1372 4128 53 -0.2808 -0.3295 0.0520
H11 -1382 999 -935 -0.2283 0.0898 0.0049
H12 -1136 164 -1680 -0.1457 0.0528 0.1659
H13 952 -355 966 -0.0762 0.0874 -0.1950
H14 -1197 -1606 2705 0.1657 0.0905 -0.2834
H15 11847 -3100 7271 0.3111 0.0191 0.0846
H16 948 -338 -1845 0.0813 0.0174 0.1953

## CC/C=C/OC[C@@H]1CO1

Energy above the relaxed shape: 462.6 kJ/mol

atom Fx Fy Fz x y z
C1 150 -2249 296 -0.3524 -0.0930 0.0041
C2 -31 2581 3883 -0.2210 -0.1721 0.0348
C3 -4928 3280 6378 -0.1047 -0.0788 0.0202
C4 1532 -8488 -8733 -0.0016 -0.0845 -0.0454
O5 4020 2400 -436 0.1027 -0.0249 -0.0832
C6 -2699 5846 2240 0.1240 0.0877 -0.0115
C7 -644 905 -8372 0.2456 0.1676 -0.0308
C8 2832 5493 -5929 0.3656 0.1473 0.0336
O9 -1425 -600 2741 0.3001 0.2779 0.0358
H10 -50 438 -752 -0.3479 -0.0617 -0.0975
H11 249 223 261 -0.3688 -0.0085 0.0688
H12 306 357 -8 -0.4391 -0.1609 0.0139
H13 -204 -2424 -1885 -0.1943 -0.2517 -0.0225
H14 -334 711 -2301 -0.2178 -0.2096 0.1485
H15 -581 -614 -310 -0.1024 0.0090 0.0905
H16 -75 2203 2774 -0.0052 -0.1849 -0.1401
H17 -254 -1461 1661 0.1176 0.0834 0.0936
H18 1337 -1806 -468 0.0358 0.1700 -0.0226
H19 211 -1122 2034 0.2486 0.1993 -0.1462
H20 641 -636 -409 0.4574 0.1643 -0.0169
H21 -52 -5034 7336 0.3628 0.0852 0.1016